**Bond lengths and angles, computed (isolated molecules, atoms numbered as in the SMILES, hydrogens last)**

**Cc1ncnc2nn(C=O)c(C(F)F)c12**

bond: length (Å)
C1-C2: 1.491
C2:N3: 1.309
N3:C4: 1.378
C4:N5: 1.304
N5:C6: 1.358
C6:N7: 1.330
N7:N8: 1.356
N8-C9: 1.416
C9=O10: 1.196
N8:C11: 1.367
C11-C12: 1.495
C12-F13: 1.359
C12-F14: 1.360
C11:C15: 1.386
C15:C2: 1.431
C15:C6: 1.423
C1-H16: 1.090
C1-H17: 1.089
C1-H18: 1.085
C4-H19: 1.081
C9-H20: 1.093
C12-H21: 1.083

angle: value (degrees)
C1-C2-N3: 118.8
C1-C2-C15: 123.0
N3-C2-C15: 118.2
C2-N3-C4: 119.0
N3-C4-N5: 128.9
C4-N5-C6: 112.9
N5-C6-N7: 124.1
N5-C6-C15: 123.6
N7-C6-C15: 112.2
C6-N7-N8: 103.5
N7-N8-C9: 115.1
N7-N8-C11: 114.3
C9-N8-C11: 130.6
N8-C9-O10: 124.0

**Cc1ncncc1C(=O)Oc1ccccc1**

bond: length (Å)
C1-C2: 1.495
C2:N3: 1.338
N3:C4: 1.331
C4:N5: 1.331
N5:C6: 1.332
C6:C7: 1.392
C7-C8: 1.483
C8=O9: 1.201
C8-O10: 1.359
O10-C11: 1.397
C11:C12: 1.383
C12:C13: 1.391
C13:C14: 1.390
C14:C15: 1.392
C15:C16: 1.389
C7:C2: 1.405
C16:C11: 1.385
C1-H17: 1.088
C1-H18: 1.085
C1-H19: 1.088
C4-H20: 1.082
C6-H21: 1.081
C12-H22: 1.080
C13-H23: 1.080
C14-H24: 1.080
C15-H25: 1.080
C16-H26: 1.080

angle: value (degrees)
C1-C2-N3: 116.1
C1-C2-C7: 124.2
N3-C2-C7: 119.7
C2-N3-C4: 117.6
N3-C4-N5: 127.5
C4-N5-C6: 115.0
N5-C6-C7: 122.9
C6-C7-C8: 120.8
C6-C7-C2: 117.3
C8-C7-C2: 121.9
C7-C8-O9: 125.6
C7-C8-O10: 111.0
O9-C8-O10: 123.5
C8-O10-C11: 116.3